**Effects of one substituent (calculated, isolated molecules, 298.15 K, ±0.5 kcal/mol)**

Deprotonation enthalpy

{"substituent": "methylsulfonyl", "molecule": "CS(=O)(=O)c1cc(C(=O)O)n[nH]1", "product": "CS(=O)(=O)c1cc(C(=O)O)n[n-]1", "deprotonation_enthalpy_kcal_per_mol": 316.9}
{"substituent": "bromo", "molecule": "O=C(O)c1cc(Br)[nH]n1", "product": "O=C(O)c1cc(Br)[n-]n1", "deprotonation_enthalpy_kcal_per_mol": 323.5}
{"substituent": "fluoro", "molecule": "O=C(O)c1cc(F)[nH]n1", "product": "O=C(O)c1cc(F)[n-]n1", "deprotonation_enthalpy_kcal_per_mol": 323.9}
{"substituent": "acetyl", "molecule": "CC(=O)c1cc(C(=O)O)n[nH]1", "product": "CC(=O)c1cc(C(=O)O)n[n-]1", "deprotonation_enthalpy_kcal_per_mol": 324.5}
{"substituent": "ethynyl", "molecule": "C#Cc1cc(C(=O)O)n[nH]1", "product": "C#Cc1cc(C(=O)O)n[n-]1", "deprotonation_enthalpy_kcal_per_mol": 327.0}
{"substituent": "hydroxymethyl", "molecule": "O=C(O)c1cc(CO)[nH]n1", "product": "O=C(O)c1cc(CO)[n-]n1", "deprotonation_enthalpy_kcal_per_mol": 327.8}
{"substituent": "mercapto", "molecule": "O=C(O)c1cc(S)[nH]n1", "product": "O=C(O)c1cc(S)[n-]n1", "deprotonation_enthalpy_kcal_per_mol": 327.9}
{"substituent": "vinyl", "molecule": "C=Cc1cc(C(=O)O)n[nH]1", "product": "C=Cc1cc(C(=O)O)n[n-]1", "deprotonation_enthalpy_kcal_per_mol": 329.8}
{"substituent": "tert-butyl", "molecule": "CC(C)(C)c1cc(C(=O)O)n[nH]1", "product": "CC(C)(C)c1cc(C(=O)O)n[n-]1", "deprotonation_enthalpy_kcal_per_mol": 333.0}
{"substituent": "amino", "molecule": "Nc1cc(C(=O)O)n[nH]1", "product": "Nc1cc(C(=O)O)n[n-]1", "deprotonation_enthalpy_kcal_per_mol": 333.1}
{"substituent": "H", "molecule": "O=C(O)c1cc[nH]n1", "product": "O=C(O)c1cc[n-]n1", "deprotonation_enthalpy_kcal_per_mol": 333.4}
{"substituent": "ethyl", "molecule": "CCc1cc(C(=O)O)n[nH]1", "product": "CCc1cc(C(=O)O)n[n-]1", "deprotonation_enthalpy_kcal_per_mol": 334.1}

Proton affinity

{"substituent": "nitro", "molecule": "O=C(OCS)c1cccc([N+](=O)[O-])c1", "product": "O=C([OH+]CS)c1cccc([N+](=O)[O-])c1", "proton_affinity_kcal_per_mol": 173.7}
{"substituent": "formyl", "molecule": "O=Cc1cccc(C(=O)OCS)c1", "product": "O=Cc1cccc(C(=O)[OH+]CS)c1", "proton_affinity_kcal_per_mol": 177.1}
{"substituent": "fluoro", "molecule": "O=C(OCS)c1cccc(F)c1", "product": "O=C([OH+]CS)c1cccc(F)c1", "proton_affinity_kcal_per_mol": 178.2}
{"substituent": "chloro", "molecule": "O=C(OCS)c1cccc(Cl)c1", "product": "O=C([OH+]CS)c1cccc(Cl)c1", "proton_affinity_kcal_per_mol": 178.4}
{"substituent": "methoxycarbonyl", "molecule": "COC(=O)c1cccc(C(=O)OCS)c1", "product": "COC(=O)c1cccc(C(=O)[OH+]CS)c1", "proton_affinity_kcal_per_mol": 181.6}
{"substituent": "H", "molecule": "O=C(OCS)c1ccccc1", "product": "O=C([OH+]CS)c1ccccc1", "proton_affinity_kcal_per_mol": 181.7}
{"substituent": "methylthio", "molecule": "CSc1cccc(C(=O)OCS)c1", "product": "CSc1cccc(C(=O)[OH+]CS)c1", "proton_affinity_kcal_per_mol": 183.1}
{"substituent": "hydroxymethyl", "molecule": "O=C(OCS)c1cccc(CO)c1", "product": "O=C([OH+]CS)c1cccc(CO)c1", "proton_affinity_kcal_per_mol": 183.6}
{"substituent": "phenyl", "molecule": "O=C(OCS)c1cccc(-c2ccccc2)c1", "product": "O=C([OH+]CS)c1cccc(-c2ccccc2)c1", "proton_affinity_kcal_per_mol": 183.8}
{"substituent": "ethyl", "molecule": "CCc1cccc(C(=O)OCS)c1", "product": "CCc1cccc(C(=O)[OH+]CS)c1", "proton_affinity_kcal_per_mol": 184.1}
{"substituent": "aminomethyl", "molecule": "NCc1cccc(C(=O)OCS)c1", "product": "NCc1cccc(C(=O)[OH+]CS)c1", "proton_affinity_kcal_per_mol": 186.3}
{"substituent": "benzyl", "molecule": "O=C(OCS)c1cccc(Cc2ccccc2)c1", "product": "O=C([OH+]CS)c1cccc(Cc2ccccc2)c1", "proton_affinity_kcal_per_mol": 186.5}

{"substituent": "cyano", "molecule": "N#CC(O)(C#N)Cc1ccc(F)cc1", "product": "N#CC([OH2+])(C#N)Cc1ccc(F)cc1", "proton_affinity_kcal_per_mol": 164.9}
{"substituent": "difluoromethyl", "molecule": "N#CC(O)(Cc1ccc(F)cc1)C(F)F", "product": "N#CC([OH2+])(Cc1ccc(F)cc1)C(F)F", "proton_affinity_kcal_per_mol": 173.5}
{"substituent": "H", "molecule": "N#CC(O)Cc1ccc(F)cc1", "product": "N#CC([OH2+])Cc1ccc(F)cc1", "proton_affinity_kcal_per_mol": 177.5}
{"substituent": "2-thienyl", "molecule": "N#CC(O)(Cc1ccc(F)cc1)c1cccs1", "product": "N#CC([OH2+])(Cc1ccc(F)cc1)c1cccs1", "proton_affinity_kcal_per_mol": 184.6}
{"substituent": "methoxycarbonyl", "molecule": "COC(=O)C(O)(C#N)Cc1ccc(F)cc1", "product": "COC(=O)C([OH2+])(C#N)Cc1ccc(F)cc1", "proton_affinity_kcal_per_mol": 184.7}
{"substituent": "dihydroxyboryl", "molecule": "N#CC(O)(Cc1ccc(F)cc1)B(O)O", "product": "N#CC([OH2+])(Cc1ccc(F)cc1)B(O)O", "proton_affinity_kcal_per_mol": 184.8}